Electron affinities of radicals, computed (isolated molecules, 298.15 K, from a machine-learned potential, ±0.6 kcal/mol)

radical,anion,electron affinity (kcal/mol)
NC(=O)[CH]Oc1cccc(N)c1,NC(=O)[CH-]Oc1cccc(N)c1,34.8
NC(=O)[CH]Oc1cccc(Cc2ccccc2)c1,NC(=O)[CH-]Oc1cccc(Cc2ccccc2)c1,36.3
NC(=O)[CH]Oc1cccc(CO)c1,NC(=O)[CH-]Oc1cccc(CO)c1,37.6
NC(=O)[CH]Oc1cccc(Cl)c1,NC(=O)[CH-]Oc1cccc(Cl)c1,39.7
NC(=O)[CH]Oc1cccc(C(N)=O)c1,NC(=O)[CH-]Oc1cccc(C(N)=O)c1,41.8
[NH]c1cccc(OCC(N)=O)c1,[NH-]c1cccc(OCC(N)=O)c1,45.9
NC(=O)COc1cccc(C[O])c1,NC(=O)COc1cccc(C[O-])c1,54.8
[NH]C(=O)c1cccc(OCBr)c1,[NH-]C(=O)c1cccc(OCBr)c1,73.9
[NH]C(=O)COc1cccc(N)c1,[NH-]C(=O)COc1cccc(N)c1,73.9
[NH]C(=O)c1cccc(OCC(N)=O)c1,[NH-]C(=O)c1cccc(OCC(N)=O)c1,75.1
[NH]C(=O)COc1cccc(Cc2ccccc2)c1,[NH-]C(=O)COc1cccc(Cc2ccccc2)c1,75.6
[NH]C(=O)COc1cccc(CO)c1,[NH-]C(=O)COc1cccc(CO)c1,77.5
[NH]C(=O)COc1cccc(Cl)c1,[NH-]C(=O)COc1cccc(Cl)c1,78.4
[NH]C(=O)COc1cccc(C(N)=O)c1,[NH-]C(=O)COc1cccc(C(N)=O)c1,84.6